# Conformers of S[C@H]1CCCc2ccccc21, calculated (gas phase, atoms numbered as in the SMILES, hydrogens last, machine-learned potential, ±0.4 kJ/mol)

conformer: shape; relative energy (kJ/mol)
1: H12-S1-C2-C3 63°; 0.00
2: H12-S1-C2-C3 -81°; 0.44
3: H12-S1-C2-C3 59°; 4.34
4: H12-S1-C2-C3 160°; 7.33
5: H12-S1-C2-C3 -59°; 12.25